Computed reaction thermochemistry (gas phase, 298.15 K, ±3 kJ/mol)

reaction	type	heat of reaction (kJ/mol)	ΔG (kJ/mol)
N#CC1CC(C=O)CO1 + C → C=O + CC1COC(C#N)C1	exchange of groups with methane	38.5	32.4
c1cnc(CCc2cc3ccccc3cn2)nc1 + ClCl → ClC(Cc1ncccn1)c1cc2ccccc2cn1 + Cl	chlorination of a saturated carbon	-120.7	-118.0
CSCNC(=O)CS + ClCl → O=C(CS)NCSCCl + Cl	chlorination of a saturated carbon	-112.0	-107.4
CC(C)c1cccc(C(=O)CCN)c1 + O[N+](=O)[O-] → CC(C)c1cc(C(=O)CCN)ccc1[N+](=O)[O-] + O	nitration of the aromatic ring with nitric acid	-111.8	-104.9
C=C(C)CCCCl + ClCl → C=C(C)CCC(Cl)Cl + Cl	chlorination of a saturated carbon	-115.9	-113.1
CC(C)(C)C1CN(C(N)=O)CCO1 + C → CC + CC(C)C1CN(C(N)=O)CCO1	exchange of groups with methane	18.6	12.3
C=Cc1ccc(C(F)(F)F)o1 + Cl → CC(Cl)c1ccc(C(F)(F)F)o1	addition of hydrogen chloride to the C=C bond	-49.7	-5.4
NC(=O)c1ccnc(C=O)c1 + ClCl → NC(=O)c1ccnc(C=O)c1Cl + Cl	chlorination of the aromatic ring	-89.3	-86.4
CC(C)(C)CCCCC[N+](=O)[O-] + ClCl → CC(C)(C)CCCCC(Cl)[N+](=O)[O-] + Cl	chlorination of a saturated carbon	-106.8	-103.9
CS(=O)(=O)N1CCN(C(=O)O)CC1 + ClCl → O=C(O)N1CCN(S(=O)(=O)CCl)CC1 + Cl	chlorination of a saturated carbon	-96.8	-94.3
CN(C)C1CC(C2CC2)C(=O)O1 + ClCl → CN(CCl)C1CC(C2CC2)C(=O)O1 + Cl	chlorination of a saturated carbon	-132.7	-130.8
CSC1CCCC(S)C1 + OO → CS(=O)C1CCCC(S)C1 + O	oxidation of the sulfur atom with hydrogen peroxide	-216.7	-209.8